Electron affinities of radicals, computed (gas phase, 298.15 K, machine-learned potential, ±2 kJ/mol)

radical: anion; electron affinity (kJ/mol)
COC[N]C(=O)OCCN: COC[N-]C(=O)OCCN; 289.0
COCNC(=O)OCC[NH]: COCNC(=O)OCC[NH-]; 102.0
[CH2]C(=O)OOCCc1ccccc1: [CH2-]C(=O)OOCCc1ccccc1; 212.6
[CH2]C(=O)CC(O)C(O)C=O: [CH2-]C(=O)CC(O)C(O)C=O; 255.7
CC(=O)[CH]C(O)C(O)C=O: CC(=O)[CH-]C(O)C(O)C=O; 248.5
CC(=O)CC([O])C(O)C=O: CC(=O)CC([O-])C(O)C=O; 312.9
CC(=O)CC(O)[C](O)C=O: CC(=O)CC(O)[C-](O)C=O; 187.4
CC(=O)CC(O)C([O])C=O: CC(=O)CC(O)C([O-])C=O; 315.4